Heats of reaction (computed, isolated molecules, 298.15 K, from a machine-learned potential, ±4 kJ/mol)

reaction	type	ΔH (kJ/mol)
CC(=Cc1ccc(C)cc1)c1ccco1 + chlorine (ClCl) = CC(=Cc1ccc(CCl)cc1)c1ccco1 + hydrogen chloride (Cl)	chlorination of a saturated carbon	-115
CC(=Cc1ccc(C)cc1)c1ccco1 + chlorine (ClCl) = CC(=Cc1ccc(C)c(Cl)c1)c1ccco1 + hydrogen chloride (Cl)	chlorination of the aromatic ring	-128
CC(=Cc1ccc(C)cc1)c1ccco1 + hydrogen bromide (Br) = Cc1ccc(C(Br)C(C)c2ccco2)cc1	addition of hydrogen bromide to the C=C bond	-48
CC(=Cc1ccc(C)cc1)c1ccco1 + 1,3-butadiene (C=CC=C) = Cc1ccc(C2CC=CCC2(C)c2ccco2)cc1	Diels-Alder reaction with 1,3-butadiene	-144
Cc1ccc(CC[N+](C)(C)[O-])cc1 + chlorine (ClCl) = Cc1ccc(CC[N+](C)(C)[O-])cc1Cl + hydrogen chloride (Cl)	chlorination of the aromatic ring	-128
Cc1ccc(CC[N+](C)(C)[O-])cc1 + nitric acid (O[N+](=O)[O-]) = Cc1ccc(CC[N+](C)(C)[O-])c([N+](=O)[O-])c1 + water (O)	nitration of the aromatic ring with nitric acid	-124
Cc1ccc(CC[N+](C)(C)[O-])cc1 + chlorine (ClCl) = Cc1ccc(CC(Cl)[N+](C)(C)[O-])cc1 + hydrogen chloride (Cl)	chlorination of a saturated carbon	-129
Cc1ccc(CC[N+](C)(C)[O-])cc1 + chlorine (ClCl) = Cc1ccc(C(Cl)C[N+](C)(C)[O-])cc1 + hydrogen chloride (Cl)	chlorination of a saturated carbon	-121